Conformers (computed, gas phase, atoms numbered as in the SMILES, hydrogens last, ±0.4 kJ/mol)

**O=P(O)(O)Oc1cccc(Cl)c1**

conformer: shape | relative energy (kJ/mol)
- 1: O1-P2-O3-H13 -20°; O1-P2-O4-H14 -21°; O1-P2-O5-C6 -60°; P2-O5-C6-C7 56° | 0.0
- 2: O1-P2-O3-H13 19°; O1-P2-O4-H14 15°; O1-P2-O5-C6 62°; P2-O5-C6-C7 130° | 0.5
- 3: O1-P2-O3-H13 -177°; O1-P2-O4-H14 -13°; O1-P2-O5-C6 -57°; P2-O5-C6-C7 -129° | 4.4
- 4: O1-P2-O3-H13 16°; O1-P2-O4-H14 -15°; O1-P2-O5-C6 -180°; P2-O5-C6-C7 180° | 8.8

18
O=P(O)(O)Oc1cccc(Cl)c1 conformer 1, 0.0 kJ/mol
O -2.1981 0.4439 1.9311
P -1.5370 -0.8227 1.6554
O -1.5196 -1.8488 2.8478
O -2.1283 -1.6483 0.4502
O 0.0003 -0.7801 1.2928
C 0.4618 -0.0679 0.1910
C 0.1920 1.2846 0.0441
C 0.7225 1.9471 -1.0578
C 1.5090 1.2781 -1.9875
C 1.7606 -0.0750 -1.8016
Cl 2.7365 -0.9252 -2.9491
C 1.2429 -0.7668 -0.7163
H -1.6720 -1.4048 3.6861
H -3.0283 -1.3784 0.2491
H -0.4245 1.7921 0.7702
H 0.5220 3.0003 -1.1903
H 1.9239 1.7904 -2.8419
H 1.4362 -1.8186 -0.5734

18
O=P(O)(O)Oc1cccc(Cl)c1 conformer 2, 0.5 kJ/mol
O 2.7783 0.2308 -0.9702
P 1.7624 -0.6835 -1.4699
O 0.8072 -0.0910 -2.5757
O 2.3082 -2.0179 -2.0992
O 0.7259 -1.2692 -0.4315
C -0.1471 -0.4441 0.2680
C -1.4888 -0.7911 0.2529
C -2.3866 -0.0204 0.9799
C -1.9515 1.0823 1.7062
C -0.6005 1.4002 1.6957
Cl -0.0450 2.7695 2.5948
C 0.3252 0.6453 0.9863
H 1.1921 0.6870 -2.9883
H 3.2305 -2.1542 -1.8668
H -1.8077 -1.6489 -0.3192
H -3.4355 -0.2787 0.9807
H -2.6423 1.6871 2.2733
H 1.3750 0.8968 0.9830

18
O=P(O)(O)Oc1cccc(Cl)c1 conformer 3, 4.4 kJ/mol
O 0.2376 1.7130 -2.4244
P 0.5786 0.3066 -2.3458
O 0.3971 -0.4624 -3.7010
O 2.0588 0.0159 -1.8595
O -0.2676 -0.6184 -1.3738
C -0.3741 -0.3396 -0.0153
C -0.0917 -1.3687 0.8687
C -0.2416 -1.1401 2.2307
C -0.6622 0.0983 2.7014
C -0.9352 1.1053 1.7858
Cl -1.4687 2.6480 2.3566
C -0.8020 0.9077 0.4173
H 0.5756 -1.4048 -3.6483
H 2.5879 0.8183 -1.8796
H 0.2336 -2.3246 0.4872
H -0.0292 -1.9329 2.9329
H -0.7817 0.2841 3.7578
H -1.0152 1.6942 -0.2907

18
O=P(O)(O)Oc1cccc(Cl)c1 conformer 4, 8.8 kJ/mol
O 1.7755 -3.3994 -0.3314
P 1.6106 -1.9683 -0.1750
O 2.2681 -1.0548 -1.2816
O 2.2187 -1.3242 1.1313
O 0.0848 -1.5550 -0.1590
C -0.4626 -0.2931 -0.0371
C -1.8507 -0.2446 -0.0597
C -2.4874 0.9822 0.0547
C -1.7534 2.1558 0.1896
C -0.3699 2.0727 0.2090
Cl 0.5648 3.5194 0.3752
C 0.2997 0.8593 0.0987
H 2.4993 -1.5664 -2.0616
H 2.4355 -1.9985 1.7807
H -2.4054 -1.1643 -0.1662
H -3.5666 1.0269 0.0377
H -2.2385 3.1156 0.2763
H 1.3774 0.8368 0.1184

**CN(C)[C@@H]1CCN(C=O)C(=O)C1**

- 1: C1-N2-C4-C5 174°; C6-N7-C8-O9 -1° | 0.0
- 2: C1-N2-C4-C5 171°; C6-N7-C8-O9 -1° | 5.8
- 3: C1-N2-C4-C5 53°; C6-N7-C8-O9 -3° | 7.8

**C#C[C@@H]1C(=O)OC[C@H]1CC=C**

- 1: C7-C8-C9-C10 -64°; C8-C9-C10-C11 116° | 0.0
- 2: C7-C8-C9-C10 179°; C8-C9-C10-C11 -117° | 0.9
- 3: C7-C8-C9-C10 -69°; C8-C9-C10-C11 117° | 1.2
- 4: C7-C8-C9-C10 59°; C8-C9-C10-C11 107° | 2.4
- 5: C7-C8-C9-C10 -63°; C8-C9-C10-C11 -114° | 2.5

**C=NOC(C)=O**

- 1: C1-N2-O3-C4 179°; N2-O3-C4-C5 0° | 0.0
- 2: C1-N2-O3-C4 179°; N2-O3-C4-C5 180° | 1.2

11
C=NOC(C)=O conformer 1, 0.0 kJ/mol
C -1.2690 -0.9668 1.6600
N -0.7062 -0.2254 0.7944
O 0.3302 -0.9458 0.1698
C 0.9910 -0.2353 -0.8062
C 0.5367 1.1659 -1.0784
O 1.8845 -0.7973 -1.3668
H -2.0834 -0.5184 2.2077
H -0.9574 -1.9884 1.8438
H 0.6211 1.7732 -0.1813
H -0.5091 1.1756 -1.3732
H 1.1617 1.5628 -1.8699

11
C=NOC(C)=O conformer 2, 1.2 kJ/mol
C 0.2616 -1.6981 -1.8671
N -0.5621 -1.0641 -1.1360
O 0.1632 -0.2350 -0.2515
C -0.6547 0.5085 0.5667
C 0.2078 1.3413 1.4678
O -1.8460 0.4806 0.5447
H 1.3362 -1.5818 -1.7846
H -0.1742 -2.3724 -2.5885
H 0.8551 0.6970 2.0583
H -0.4285 1.9299 2.1182
H 0.8417 1.9942 0.8719

**C1CO[C@@H]2N[C@@]23COCN[C@H]3C1**

- 1: N5 on C6 axial; C4 on C6 equatorial; C12 on C11 axial | 0.0
- 2: N5 on C6 equatorial; C4 on C6 axial; C12 on C11 equatorial | 12.9
- 3: differs in other angles | 13.1
- 4: N5 on C6 equatorial; C4 on C6 axial; C12 on C11 equatorial | 17.0
- 5: differs in other angles | 20.0

**FC(F)[C@@H](Cl)CCC(F)(F)F**

- 1: F1-C2-C4-Cl5 171°; C2-C4-C6-C7 174°; C4-C6-C7-C8 -176°; C6-C7-C8-F9 -60° | 0.0
- 2: F1-C2-C4-Cl5 -71°; C2-C4-C6-C7 178°; C4-C6-C7-C8 -69°; C6-C7-C8-F9 -173° | 0.6
- 3: F1-C2-C4-Cl5 58°; C2-C4-C6-C7 174°; C4-C6-C7-C8 -175°; C6-C7-C8-F9 -60° | 5.2
- 4: F1-C2-C4-Cl5 -62°; C2-C4-C6-C7 176°; C4-C6-C7-C8 -71°; C6-C7-C8-F9 -173° | 5.9
- 5: F1-C2-C4-Cl5 -76°; C2-C4-C6-C7 64°; C4-C6-C7-C8 70°; C6-C7-C8-F9 174° | 5.9

17
FC(F)[C@@H](Cl)CCC(F)(F)F conformer 1, 0.0 kJ/mol
F -2.0384 -1.6349 -1.4355
C -2.1657 -1.3337 -0.1166
F -1.6766 -2.3798 0.5840
C -1.3674 -0.0751 0.1627
Cl -1.7521 0.4533 1.8240
C 0.1228 -0.2771 -0.0278
C 0.8927 1.0258 0.1214
C 2.3572 0.8515 -0.1668
F 2.9261 -0.0393 0.6543
F 3.0196 2.0042 -0.0234
F 2.5722 0.4249 -1.4187
H -3.2229 -1.2239 0.1154
H -1.7463 0.7019 -0.4992
H 0.4790 -1.0134 0.6903
H 0.2725 -0.6857 -1.0280
H 0.8053 1.4177 1.1329
H 0.5219 1.7834 -0.5690

17
FC(F)[C@@H](Cl)CCC(F)(F)F conformer 2, 0.6 kJ/mol
F 1.5402 2.4782 0.8830
C 1.2890 2.0057 -0.3591
F 0.2259 2.6984 -0.8454
C 0.9210 0.5355 -0.3171
Cl 2.3980 -0.3802 0.0926
C -0.1916 0.2587 0.6794
C -0.6571 -1.1903 0.7439
C -1.3897 -1.6631 -0.4822
F -1.9052 -2.8815 -0.2940
F -0.5905 -1.7383 -1.5588
F -2.4020 -0.8484 -0.8077
H 2.1541 2.2075 -0.9871
H 0.6494 0.2389 -1.3263
H 0.1599 0.5487 1.6679
H -1.0323 0.9070 0.4297
H -1.3486 -1.3086 1.5760
H 0.1794 -1.8681 0.9052

17
FC(F)[C@@H](Cl)CCC(F)(F)F conformer 3, 5.2 kJ/mol
F -2.0802 2.5760 1.5147
C -0.9818 2.1564 0.8511
F -0.9076 2.8508 -0.3065
C -1.0483 0.6667 0.5857
Cl -2.5057 0.2858 -0.3613
C 0.2086 0.1874 -0.1171
C 0.2384 -1.3243 -0.2785
C 1.5386 -1.7992 -0.8639
F 1.7621 -1.2762 -2.0752
F 1.5564 -3.1290 -0.9937
F 2.5836 -1.4629 -0.0928
H -0.1043 2.4019 1.4520
H -1.1689 0.1727 1.5492
H 0.2816 0.6746 -1.0884
H 1.0671 0.5061 0.4790
H -0.5596 -1.6618 -0.9366
H 0.1198 -1.8250 0.6823

17
FC(F)[C@@H](Cl)CCC(F)(F)F conformer 4, 5.9 kJ/mol
F -0.3170 -1.5110 -2.6599
C -1.0597 -0.5464 -2.0674
F -2.3581 -0.8121 -2.3236
C -0.8018 -0.5023 -0.5763
Cl -1.2825 -2.0479 0.1639
C 0.6637 -0.2029 -0.2995
C 1.0232 -0.0324 1.1707
C 0.4899 1.2291 1.7936
F 0.9680 1.3959 3.0293
F -0.8488 1.2291 1.8866
F 0.8276 2.3176 1.0860
H -0.8082 0.4085 -2.5325
H -1.4571 0.2564 -0.1560
H 0.9393 0.7003 -0.8487
H 1.2561 -1.0209 -0.7067
H 2.1056 0.0091 1.2775
H 0.6597 -0.8702 1.7630